Geometry (computed, gas phase, Å, at the energy minimum)

25
C9H14O2
C 0.53 1.31 -1.14
H -0.24 3.28 -0.74
H -1.48 2.07 -0.93
C -1.31 -0.79 -2.18
C 0.62 -0.15 0.88
H 0.46 1.34 -2.23
C 0.20 -1.47 1.48
H 1.54 1.63 -0.88
H 1.03 -0.80 -1.13
C 0.34 -0.11 -0.62
H -2.28 -1.28 -2.20
C -0.49 2.25 -0.51
C -0.54 2.06 0.98
H -0.56 -1.44 -2.65
O 0.82 -1.79 2.73
O -0.99 -0.58 -0.82
H -1.02 2.84 1.57
H 1.70 -0.08 1.02
H -0.09 0.91 2.68
H 0.76 -3.60 1.61
H 2.14 -2.46 1.20
C -0.04 0.99 1.60
C 1.13 -2.58 1.58
H -0.86 -1.68 1.45
H -1.37 0.14 -2.74

Structure: CO[C@H]1CCC=C[C@H]1[C@H]1CO1

25
C9H14O2
C 0.44 0.70 -2.42
H -1.86 -2.51 0.89
H -1.73 -1.61 -1.11
H 1.38 2.23 -1.34
H -1.63 -2.06 2.59
H -1.14 -0.44 -3.29
O -0.96 -0.67 1.29
C 0.74 1.35 -1.30
C 1.23 1.48 2.41
C 0.28 0.93 0.07
H 0.15 -1.40 -2.62
H 1.91 1.16 3.19
C -0.30 -0.47 0.05
H 2.26 0.36 0.83
H -0.50 1.61 0.42
C 1.42 1.02 1.04
H -0.23 -2.58 1.61
H 0.24 1.75 2.73
C -0.45 -0.51 -2.45
H 0.52 -1.20 -0.04
H -2.00 0.13 -1.09
C -1.23 -0.64 -1.15
O 1.82 2.34 1.43
H 0.84 1.05 -3.36
C -1.18 -2.03 1.60

Structure: CO[C@H]1CCC=C[C@@H]1[C@@H]1CO1

27
C11H12F3N
C -0.50 2.49 -1.73
F 0.48 2.51 -2.63
H -2.34 0.49 -1.39
H -1.35 -3.26 -1.09
F -0.42 3.63 -1.03
C 2.74 1.34 1.94
C 3.38 0.58 0.83
N 0.70 1.20 -0.14
H 3.28 0.98 -0.17
C 2.10 0.06 1.45
C -2.38 -1.80 0.13
C 0.85 0.15 0.67
H -3.10 -3.49 -1.01
H 2.18 -0.80 2.10
C -2.31 -2.75 -1.06
H 0.02 -1.67 1.47
H -3.35 -1.31 0.16
C -0.14 -0.84 0.79
H 4.28 0.03 1.04
H -2.42 -2.20 -2.00
C -0.42 1.28 -0.84
C -1.31 -0.74 0.06
F -1.66 2.53 -2.41
H 2.22 2.25 1.67
H -2.27 -2.36 1.06
C -1.45 0.36 -0.79
H 3.20 1.33 2.91

Structure: CCc1cc(C2CC2)nc(C(F)(F)F)c1

30
C10H14N4O2
H 0.16 -1.12 1.15
H -1.85 -2.18 1.69
N 0.43 0.38 -0.26
H -2.84 0.38 -3.15
H -0.24 0.34 -2.14
C 1.84 0.34 -0.05
N -3.64 -1.39 0.86
H -3.21 1.98 -1.33
C -2.36 -1.47 1.05
N -1.65 -0.53 0.33
H 2.20 -1.45 -1.31
H 2.63 -0.69 3.50
H -4.77 -0.03 -0.35
H 2.27 1.32 0.08
O -0.88 0.05 -2.80
N 2.44 -0.75 0.71
C -1.99 0.92 -2.73
C 3.50 -0.44 1.59
H 2.27 0.86 2.77
C 3.05 0.12 2.91
O 4.65 -0.68 1.31
H -1.83 1.82 -3.33
H 3.90 0.54 3.43
H -1.50 1.96 -0.91
H 3.69 -0.40 -1.02
C -2.60 0.21 -0.38
C 2.69 -0.68 -0.72
C -2.32 1.35 -1.30
C -0.27 -0.43 0.43
C -3.79 -0.34 -0.02

Structure: CC(=O)N1C[C@H]1/N=C/n1cncc1CCO

21
C7H12O2
H 1.26 2.45 -1.77
H -2.21 -3.05 0.45
H -2.69 -2.16 -1.02
C 0.42 0.51 -1.04
H 0.71 0.01 -1.95
C 1.48 0.87 1.34
C -0.90 0.04 -0.49
H 2.55 0.69 -0.55
O 0.08 -2.03 0.21
H -1.19 0.61 0.40
H 0.48 1.16 1.67
C -0.93 -1.42 -0.07
C 0.79 1.96 -0.93
C -2.29 -2.07 -0.01
O 1.84 -0.40 1.84
H 0.11 2.59 -0.36
H 2.18 1.58 1.78
H -2.97 -1.44 0.56
H -1.70 0.21 -1.22
C 1.57 0.93 -0.16
H 1.40 -1.06 1.30

Structure: CC(=O)C[C@H]1C[C@H]1CO

19
C6H8N4O
C -0.16 -0.08 0.03
N 0.28 -1.30 -0.46
C 0.16 -3.58 -1.27
H -0.36 -4.48 -0.94
N -1.50 1.46 0.85
H 1.21 -3.63 -1.00
C -0.53 -2.39 -0.66
O -1.72 -2.37 -0.39
H 2.15 3.10 0.53
N -1.42 0.18 0.40
H 1.25 -1.33 -0.69
C 1.36 3.72 0.93
N 0.62 0.96 0.20
C 0.12 3.25 1.07
H 0.08 -3.52 -2.35
H -0.68 3.86 1.47
C -0.26 1.89 0.71
H -2.20 -0.46 0.37
H 1.60 4.73 1.21

Structure: C=Cc1n[nH]c(NC(C)=O)n1